Calculated conformers (gas phase, atoms numbered as in the SMILES, hydrogens last, ±0.4 kJ/mol):

CCC[C@H](F)S

| conformer | shape | energy above the lowest (kJ/mol) |
| --- | --- | --- |
| 1 | C1-C2-C3-C4 180°; C2-C3-C4-F5 -59°; C3-C4-S6-H15 -169° | 0.00 |
| 2 | C1-C2-C3-C4 -178°; C2-C3-C4-F5 -59°; C3-C4-S6-H15 45° | 0.02 |
| 3 | C1-C2-C3-C4 177°; C2-C3-C4-F5 -170°; C3-C4-S6-H15 46° | 0.82 |
| 4 | C1-C2-C3-C4 175°; C2-C3-C4-F5 -170°; C3-C4-S6-H15 -169° | 0.99 |
| 5 | C1-C2-C3-C4 -60°; C2-C3-C4-F5 -55°; C3-C4-S6-H15 45° | 1.31 |

15
CCC[C@H](F)S conformer 1, 0.00 kJ/mol
C -0.9441 -1.5270 1.3565
C -0.8584 -0.2451 0.5420
C 0.4889 -0.1090 -0.1538
C 0.5907 1.1584 -0.9717
F -0.4157 1.1678 -1.9278
S 2.2056 1.2421 -1.7637
H -0.1693 -1.5566 2.1227
H -0.8135 -2.4012 0.7186
H -1.9091 -1.6167 1.8524
H -1.0156 0.6183 1.1928
H -1.6507 -0.2231 -0.2058
H 0.6575 -0.9614 -0.8164
H 1.2949 -0.1041 0.5825
H 0.4412 2.0460 -0.3591
H 2.0979 2.5114 -2.1693

15
CCC[C@H](F)S conformer 2, 0.02 kJ/mol
C 2.1538 -0.1358 0.0300
C 0.7865 0.0550 0.6702
C -0.3247 0.0481 -0.3710
C -1.6935 0.2731 0.2290
F -1.9419 -0.7247 1.1624
S -3.0204 0.3450 -0.9820
H 2.1965 -1.0755 -0.5211
H 2.3733 0.6701 -0.6705
H 2.9428 -0.1526 0.7797
H 0.6012 -0.7326 1.4000
H 0.7634 1.0015 1.2157
H -0.1504 0.8274 -1.1144
H -0.3347 -0.9083 -0.9004
H -1.7414 1.2230 0.7634
H -2.6105 -0.7136 -1.6908

15
CCC[C@H](F)S conformer 3, 0.82 kJ/mol
C -1.3205 -1.5032 -0.6723
C -0.5706 -0.6289 0.3224
C 0.1164 0.5393 -0.3687
C 0.8193 1.4853 0.5792
F 1.1966 2.6139 -0.1360
S 2.2394 0.7883 1.4330
H -2.0763 -0.9275 -1.2066
H -0.6373 -1.9202 -1.4122
H -1.8198 -2.3321 -0.1739
H -1.2651 -0.2439 1.0730
H 0.1693 -1.2226 0.8595
H 0.8406 0.1782 -1.1030
H -0.6221 1.1315 -0.9141
H 0.1488 1.8200 1.3720
H 2.7813 0.2219 0.3477

15
CCC[C@H](F)S conformer 4, 0.99 kJ/mol
C -1.9412 -0.7701 0.7066
C -0.9055 0.1642 0.0984
C 0.4643 -0.4956 0.0169
C 1.5024 0.3420 -0.6962
F 2.6297 -0.4372 -0.9167
S 1.9325 1.7879 0.2874
H -2.0597 -1.6681 0.1004
H -1.6422 -1.0817 1.7074
H -2.9135 -0.2868 0.7841
H -1.2210 0.4628 -0.9043
H -0.8386 1.0799 0.6865
H 0.8341 -0.7399 1.0155
H 0.3910 -1.4346 -0.5354
H 1.1507 0.6645 -1.6748
H 2.6170 2.4125 -0.6758

CC(C)(C)[C@H]1CCC[C@H](S(C)(=O)=O)N1

| conformer | shape | energy above the lowest (kJ/mol) |
| --- | --- | --- |
| 1 | C1-C2-C5-C6 -57°; C8-C9-S10-C11 78°; C2 on C5 equatorial; S10 on C9 axial | 0.00 |
| 2 | C1-C2-C5-C6 177°; C8-C9-S10-C11 175°; C2 on C5 equatorial; S10 on C9 axial | 4.13 |
| 3 | C1-C2-C5-C6 51°; C8-C9-S10-C11 178° | 11.62 |
| 4 | C1-C2-C5-C6 -67°; C8-C9-S10-C11 68° | 15.64 |

CC(C)(C)[C@H]1CCC[C@@H](S(C)(=O)=O)N1

| conformer | shape | energy above the lowest (kJ/mol) |
| --- | --- | --- |
| 1 | C1-C2-C5-C6 -60°; C8-C9-S10-C11 60°; C2 on C5 equatorial; S10 on C9 equatorial | 0.00 |
| 2 | C1-C2-C5-C6 -60°; C8-C9-S10-C11 -75°; C2 on C5 equatorial; S10 on C9 equatorial | 12.14 |
| 3 | C1-C2-C5-C6 63°; C8-C9-S10-C11 172°; C2 on C5 equatorial; S10 on C9 equatorial | 17.63 |
| 4 | C1-C2-C5-C6 53°; C8-C9-S10-C11 -47°; C2 on C5 equatorial; S10 on C9 equatorial | 19.41 |
| 5 | C1-C2-C5-C6 171°; C8-C9-S10-C11 80°; C2 on C5 equatorial; S10 on C9 equatorial | 22.12 |

CNc1cccc(S(N)(=O)=O)c1/C=N/c1ccccc1

| conformer | shape | energy above the lowest (kJ/mol) |
| --- | --- | --- |
| 1 | C1-N2-C3-C4 0°; C6-C7-S8-N9 -117°; C7-S8-N9-H28 96°; C7-C12-C13-N14 -179°; C13-N14-C15-C16 -143°; hydrogen bond N2-H···N14 1.84 Å | 0.00 |
| 2 | C1-N2-C3-C4 0°; C6-C7-S8-N9 -118°; C7-S8-N9-H28 94°; C7-C12-C13-N14 -178°; C13-N14-C15-C16 -42°; hydrogen bond N2-H···N14 1.84 Å | 2.33 |
| 3 | C1-N2-C3-C4 1°; C6-C7-S8-N9 0°; C7-S8-N9-H28 -116°; C7-C12-C13-N14 -179°; C13-N14-C15-C16 142°; hydrogen bond N2-H···N14 1.84 Å | 3.14 |
| 4 | C1-N2-C3-C4 -9°; C6-C7-S8-N9 108°; C7-S8-N9-H28 75°; C7-C12-C13-N14 59°; C13-N14-C15-C16 49°; hydrogen bond N9-H···N14 2.13 Å | 19.57 |
| 5 | C1-N2-C3-C4 112°; C6-C7-S8-N9 -115°; C7-S8-N9-H28 -57°; C7-C12-C13-N14 -54°; C13-N14-C15-C16 -48°; hydrogen bond N9-H···N14 2.04 Å | 23.15 |